**Conformers, computed (isolated molecules, atoms numbered as in the SMILES, hydrogens last, machine-learned potential, ±0.4 kJ/mol)**

C#C[C@@H](C)N(N)c1cccc(P(C)C)c1

conformer  shape                                                                        energy above the lowest (kJ/mol)
1          C2-C3-N5-N6 -64°; C3-N5-N6-H21 47°; C3-N5-C7-C8 -174°; C10-C11-P12-C13 7°    0.00
2          C2-C3-N5-N6 -70°; C3-N5-N6-H21 -139°; C3-N5-C7-C8 12°; C10-C11-P12-C13 -49°  1.30
3          C2-C3-N5-N6 -53°; C3-N5-N6-H21 -49°; C3-N5-C7-C8 -24°; C10-C11-P12-C13 130°  5.31
4          C2-C3-N5-N6 -54°; C3-N5-N6-H21 67°; C3-N5-C7-C8 166°; C10-C11-P12-C13 133°   5.32
5          C2-C3-N5-N6 -53°; C3-N5-N6-H21 67°; C3-N5-C7-C8 160°; C10-C11-P12-C13 -109°  5.96

C=C[C@@H](CC#N)OC(=O)CC(C)=O

conformer  shape                                                                                       energy above the lowest (kJ/mol)
1          C1-C2-C3-C4 -119°; C2-C3-C4-C5 -60°; C2-C3-O7-C8 160°; C3-O7-C8-O9 -7°; O7-C8-C10-C11 -81°  0.00
2          C1-C2-C3-C4 117°; C2-C3-C4-C5 60°; C2-C3-O7-C8 159°; C3-O7-C8-O9 5°; O7-C8-C10-C11 83°      1.93
3          C1-C2-C3-C4 116°; C2-C3-C4-C5 61°; C2-C3-O7-C8 161°; C3-O7-C8-O9 0°; O7-C8-C10-C11 175°     3.54
4          C1-C2-C3-C4 11°; C2-C3-C4-C5 60°; C2-C3-O7-C8 151°; C3-O7-C8-O9 -11°; O7-C8-C10-C11 -84°    4.44
5          C1-C2-C3-C4 117°; C2-C3-C4-C5 62°; C2-C3-O7-C8 160°; C3-O7-C8-O9 -1°; O7-C8-C10-C11 34°     4.47